# Vibrations of CC(C)[C@H](C#N)CC(N)=O, C7H12N2O (calculated, isolated molecules, harmonic)

Vibrational wavenumbers, cm⁻¹: 46, 78, 100, 133, 159, 212, 236, 271, 286, 364, 368, 396, 423, 431, 534, 539, 562, 624, 772, 786, 863, 901, 938, 945, 980, 1016, 1051, 1118, 1145, 1166, 1201, 1230, 1262, 1310, 1347, 1361, 1389, 1409, 1414, 1430, 1487, 1494, 1507, 1512, 1530, 1643, 1763, 2283, 3028, 3031, 3035, 3049, 3072, 3105, 3110, 3124, 3135, 3150, 3587, 3722
Zero-point energy: 5.093 eV
Entropy at 298.15 K (vibrations below 60 cm^-1 counted as 60): 432.9 J/(mol K)
Rotational constants (GHz): 1.558, 1.203, 0.800